Torsional profiles, computed (isolated molecules, the rest relaxed at each angle, atoms numbered as in the SMILES, hydrogens last, ±0.1 kcal/mol)

CS[C@@H]1CNC1=O:

{"c1_s2_c3_c4_angle_degrees": 0, "relative_energy_kcal_per_mol": 5.3}
{"c1_s2_c3_c4_angle_degrees": 60, "relative_energy_kcal_per_mol": 0.0}
{"c1_s2_c3_c4_angle_degrees": 120, "relative_energy_kcal_per_mol": 2.4}
{"c1_s2_c3_c4_angle_degrees": 180, "relative_energy_kcal_per_mol": 0.4}
{"c1_s2_c3_c4_angle_degrees": 240, "relative_energy_kcal_per_mol": 3.1}
{"c1_s2_c3_c4_angle_degrees": 300, "relative_energy_kcal_per_mol": 2.1}

CC(=O)/C=C/[S@@](C)=O:

{"c1_c2_c4_c5_angle_degrees": 0, "relative_energy_kcal_per_mol": 1.0}
{"c1_c2_c4_c5_angle_degrees": 60, "relative_energy_kcal_per_mol": 3.6}
{"c1_c2_c4_c5_angle_degrees": 120, "relative_energy_kcal_per_mol": 3.0}
{"c1_c2_c4_c5_angle_degrees": 180, "relative_energy_kcal_per_mol": 0.0}
{"c1_c2_c4_c5_angle_degrees": 240, "relative_energy_kcal_per_mol": 3.0}
{"c1_c2_c4_c5_angle_degrees": 300, "relative_energy_kcal_per_mol": 4.1}

CCC(C)(C)N:

{"c1_c2_c3_c4_angle_degrees": 0, "relative_energy_kcal_per_mol": 5.3}
{"c1_c2_c3_c4_angle_degrees": 60, "relative_energy_kcal_per_mol": 0.0}
{"c1_c2_c3_c4_angle_degrees": 120, "relative_energy_kcal_per_mol": 4.7}
{"c1_c2_c3_c4_angle_degrees": 180, "relative_energy_kcal_per_mol": 0.0}
{"c1_c2_c3_c4_angle_degrees": 240, "relative_energy_kcal_per_mol": 4.7}
{"c1_c2_c3_c4_angle_degrees": 300, "relative_energy_kcal_per_mol": 0.0}